Calculated enthalpies of isomers of C5H10N4 (gas phase, 298.15 K, machine-learned potential, ±0.4 kcal/mol)

| isomer | enthalpy above the lowest of these (kcal/mol) |
| --- | --- |
| N#CN1CCN(N)CC1 | 40.4 |
| NCc1c[nH]c(CN)n1 | 0.0 |
| NCc1cc(CN)[nH]n1 | 13.8 |
| CN(C)c1cnn(C)n1 | 29.7 |
| CC(C)(C)n1ncnn1 | 21.0 |